Conformers of CO[P@](=O)(O)OCC1CCC1 (computed, gas phase, atoms numbered as in the SMILES, hydrogens last, machine-learned potential, ±0.1 kcal/mol)

| conformer | shape | ΔE (kcal/mol) |
| --- | --- | --- |
| 1 | C1-O2-P3-O4 45°; O2-P3-O5-H15 147°; O2-P3-O6-C7 -77°; P3-O6-C7-C8 -173°; O6-C7-C8-C9 69° | 0.00 |
| 2 | C1-O2-P3-O4 45°; O2-P3-O5-H15 147°; O2-P3-O6-C7 -77°; P3-O6-C7-C8 -178°; O6-C7-C8-C9 -173° | 0.05 |
| 3 | C1-O2-P3-O4 -49°; O2-P3-O5-H15 106°; O2-P3-O6-C7 -174°; P3-O6-C7-C8 179°; O6-C7-C8-C9 67° | 0.09 |
| 4 | C1-O2-P3-O4 45°; O2-P3-O5-H15 149°; O2-P3-O6-C7 -81°; P3-O6-C7-C8 -94°; O6-C7-C8-C9 -170° | 0.19 |
| 5 | C1-O2-P3-O4 179°; O2-P3-O5-H15 107°; O2-P3-O6-C7 -175°; P3-O6-C7-C8 175°; O6-C7-C8-C9 -173° | 0.56 |